**Conformers (calculated, gas phase, atoms numbered as in the SMILES, hydrogens last, from a machine-learned potential, ±0.1 kcal/mol)**

C=C/C(=N\[C@@]1(F)C[C@H](OCC)CCN1)c1nc[nH]n1

| conformer | shape | relative energy (kcal/mol) |
| --- | --- | --- |
| 1 | C1-C2-C3-N4 161°; C3-N4-C5-F6 -31°; C7-C8-O9-C10 106°; C8-O9-C10-C11 -71°; C2-C3-C15-N16 149°; N4 on C5 equatorial; F6 on C5 axial; O9 on C8 axial | 0.00 |
| 2 | C1-C2-C3-N4 59°; C3-N4-C5-F6 -50°; C7-C8-O9-C10 61°; C8-O9-C10-C11 169°; C2-C3-C15-N16 4°; N4 on C5 equatorial; F6 on C5 axial; O9 on C8 axial | 0.04 |
| 3 | C1-C2-C3-N4 -171°; C3-N4-C5-F6 45°; C7-C8-O9-C10 171°; C8-O9-C10-C11 -174°; C2-C3-C15-N16 49° | 0.13 |
| 4 | C1-C2-C3-N4 43°; C3-N4-C5-F6 27°; C7-C8-O9-C10 55°; C8-O9-C10-C11 59°; C2-C3-C15-N16 0°; N4 on C5 equatorial; F6 on C5 axial; O9 on C8 axial | 0.15 |
| 5 | C1-C2-C3-N4 -162°; C3-N4-C5-F6 -49°; C7-C8-O9-C10 160°; C8-O9-C10-C11 -81°; C2-C3-C15-N16 44° | 0.68 |

CN(C)CSCc1ccc([N+](=O)[O-])cc1

| conformer | shape | relative energy (kcal/mol) |
| --- | --- | --- |
| 1 | C1-N2-C4-S5 -168°; N2-C4-S5-C6 58°; C4-S5-C6-C7 59°; S5-C6-C7-C8 -104°; C9-C10-N11-O12 0° | 0.00 |
| 2 | C1-N2-C4-S5 71°; N2-C4-S5-C6 58°; C4-S5-C6-C7 56°; S5-C6-C7-C8 70°; C9-C10-N11-O12 -179° | 0.00 |
| 3 | C1-N2-C4-S5 64°; N2-C4-S5-C6 94°; C4-S5-C6-C7 58°; S5-C6-C7-C8 59°; C9-C10-N11-O12 1° | 1.22 |
| 4 | C1-N2-C4-S5 -170°; N2-C4-S5-C6 54°; C4-S5-C6-C7 -88°; S5-C6-C7-C8 117°; C9-C10-N11-O12 -1° | 1.97 |
| 5 | C1-N2-C4-S5 -65°; N2-C4-S5-C6 -97°; C4-S5-C6-C7 180°; S5-C6-C7-C8 86°; C9-C10-N11-O12 -180° | 2.24 |

N[C@@H]1ON[C@@H](B(O)O)[C@@H]1C(=O)N(B(O)O)c1csnc1/C=N/O

| conformer | shape | relative energy (kcal/mol) |
| --- | --- | --- |
| 1 | H24-N1-C2-O3 65°; N4-C5-B6-O7 164°; C5-B6-O7-H29 178°; C5-B6-O8-H30 5°; C5-C9-C10-O11 -30°; hydrogen bond O14-H···O11 1.81 Å | 0.00 |
| 2 | H24-N1-C2-O3 52°; N4-C5-B6-O7 180°; C5-B6-O7-H29 1°; C5-B6-O8-H30 -178°; C5-C9-C10-O11 -4°; hydrogen bond O7-H···O11 1.98 Å | 7.98 |
| 3 | H24-N1-C2-O3 70°; N4-C5-B6-O7 -168°; C5-B6-O7-H29 -1°; C5-B6-O8-H30 178°; C5-C9-C10-O11 -6°; hydrogen bond O7-H···O11 2.08 Å | 10.19 |
| 4 | H24-N1-C2-O3 72°; N4-C5-B6-O7 24°; C5-B6-O7-H29 179°; C5-B6-O8-H30 -177°; C5-C9-C10-O11 -44°; hydrogen bond O23-H···N1 2.16 Å | 11.20 |
| 5 | H24-N1-C2-O3 53°; N4-C5-B6-O7 -169°; C5-B6-O7-H29 -3°; C5-B6-O8-H30 178°; C5-C9-C10-O11 3°; hydrogen bond O7-H···O11 1.97 Å | 11.25 |

N[C@@H]1ON[C@@H](B(O)O)[C@H]1C(=O)N(B(O)O)c1csnc1/C=N/O

| conformer | shape | relative energy (kcal/mol) |
| --- | --- | --- |
| 1 | H24-N1-C2-O3 -162°; N4-C5-B6-O7 -10°; C5-B6-O7-H29 179°; C5-B6-O8-H30 175°; C5-C9-C10-O11 7°; hydrogen bond O15-H···O11 1.78 Å; hydrogen bond O23-H···O8 2.01 Å | 0.00 |
| 2 | H24-N1-C2-O3 -156°; N4-C5-B6-O7 -160°; C5-B6-O7-H29 4°; C5-B6-O8-H30 175°; C5-C9-C10-O11 70°; hydrogen bond O8-H···O23 2.20 Å; hydrogen bond O14-H···N22 1.87 Å; hydrogen bond O23-H···O7 2.18 Å | 4.34 |

N[C@@H]1ON[C@@H](B(O)O)[C@H]1C(=O)N(B(O)O)c1csnc1/C=N\O

| conformer | shape | relative energy (kcal/mol) |
| --- | --- | --- |
| 1 | H24-N1-C2-O3 -72°; N4-C5-B6-O7 -5°; C5-B6-O7-H29 178°; C5-B6-O8-H30 -179°; C5-C9-C10-O11 27°; hydrogen bond O14-H···N1 1.78 Å | 0.00 |
| 2 | H24-N1-C2-O3 175°; N4-C5-B6-O7 -5°; C5-B6-O7-H29 179°; C5-B6-O8-H30 180°; C5-C9-C10-O11 52°; hydrogen bond O14-H···O11 1.78 Å | 2.71 |
| 3 | H24-N1-C2-O3 174°; N4-C5-B6-O7 -119°; C5-B6-O7-H29 -178°; C5-B6-O8-H30 22°; C5-C9-C10-O11 77°; hydrogen bond O8-H···O11 2.06 Å; hydrogen bond O23-H···O7 2.30 Å | 7.09 |
| 4 | H24-N1-C2-O3 -161°; N4-C5-B6-O7 -9°; C5-B6-O7-H29 -179°; C5-B6-O8-H30 -1°; C5-C9-C10-O11 1°; hydrogen bond O23-H···N19 1.79 Å | 7.37 |
| 5 | H24-N1-C2-O3 84°; N4-C5-B6-O7 8°; C5-B6-O7-H29 178°; C5-B6-O8-H30 0°; C5-C9-C10-O11 72°; hydrogen bond O8-H···O15 1.99 Å | 10.33 |

N[C@@H]1ON[C@H](B(O)O)[C@@H]1C(=O)N(B(O)O)c1csnc1/C=N/O

| conformer | shape | relative energy (kcal/mol) |
| --- | --- | --- |
| 1 | H24-N1-C2-O3 61°; N4-C5-B6-O7 23°; C5-B6-O7-H29 -1°; C5-B6-O8-H30 179°; C5-C9-C10-O11 -35°; hydrogen bond O14-H···O11 1.81 Å | 0.00 |
| 2 | H24-N1-C2-O3 -61°; N4-C5-B6-O7 -38°; C5-B6-O7-H29 6°; C5-B6-O8-H30 14°; C5-C9-C10-O11 -22°; hydrogen bond O7-H···O3 2.02 Å; hydrogen bond O14-H···O11 1.81 Å | 0.75 |
| 3 | H24-N1-C2-O3 -60°; N4-C5-B6-O7 -26°; C5-B6-O7-H29 -4°; C5-B6-O8-H30 -179°; C5-C9-C10-O11 -46°; hydrogen bond N1-H···O11 2.26 Å; hydrogen bond O7-H···O3 2.13 Å; hydrogen bond O15-H···N22 1.86 Å | 9.08 |
| 4 | H24-N1-C2-O3 -154°; N4-C5-B6-O7 21°; C5-B6-O7-H29 -2°; C5-B6-O8-H30 4°; C5-C9-C10-O11 -17° | 11.29 |
| 5 | H24-N1-C2-O3 54°; N4-C5-B6-O7 -43°; C5-B6-O7-H29 177°; C5-B6-O8-H30 13°; C5-C9-C10-O11 -33°; hydrogen bond N1-H···O7 2.30 Å; hydrogen bond O8-H···O23 2.10 Å | 15.24 |